Calculated positions (Å), relaxed positions (Å), forces (eV/Å, ±0.009) and work on the way back, half of force times distance (eV), a distorted molecule. Atoms in the order of the SMILES, hydrogens last

C=C[C@@H](c1ccc(OC)cc1)[S@@](C)=O:

atom x y z x0 y0 z0 Fx Fy Fz work
C1 3.235 2.667 -0.410 3.159 2.624 -0.392 -6.601 -3.573 3.398 0.358
C2 2.489 1.481 -0.050 2.564 1.474 -0.082 5.727 2.578 -2.894 0.252
C3 1.208 1.373 0.624 1.269 1.392 0.664 2.268 4.578 1.272 0.138
C4 0.296 0.610 -0.014 0.226 0.552 -0.008 -4.718 -6.127 -3.278 0.333
C5 0.558 -0.758 -0.348 0.472 -0.773 -0.358 -0.869 0.319 -0.074 0.035
C6 -0.557 -1.613 -0.940 -0.518 -1.557 -0.946 11.439 4.030 5.304 0.320
C7 -1.570 -1.024 -1.049 -1.774 -1.012 -1.196 -16.012 5.300 -5.305 2.055
O8 -2.867 -1.691 -1.856 -2.806 -1.688 -1.766 2.475 4.613 3.465 0.238
C9 -2.603 -2.946 -2.095 -2.568 -3.037 -2.120 -1.675 -5.397 -1.751 0.238
C10 -1.892 0.340 -0.903 -2.034 0.315 -0.852 -5.507 -2.199 -0.794 0.398
C11 -1.076 1.069 -0.276 -1.043 1.080 -0.263 7.871 -3.471 0.823 0.116
S12 1.682 0.909 2.191 1.695 0.762 2.355 0.792 -6.149 5.292 0.891
C13 0.026 0.598 3.024 0.023 0.636 2.993 -1.673 2.483 -5.616 0.137
O14 2.211 -0.623 2.219 2.187 -0.628 2.197 -0.820 3.901 -0.680 0.008
H15 2.771 3.592 -0.158 2.722 3.577 -0.122 -0.173 0.729 0.050 0.000
H16 4.067 2.691 -0.949 4.096 2.642 -0.928 3.455 -0.398 -1.925 0.040
H17 3.057 0.538 -0.260 3.019 0.531 -0.357 -0.997 0.698 0.165 0.008
H18 0.873 2.394 0.899 0.887 2.400 0.847 -0.222 -0.130 -0.609 0.014
H19 1.522 -1.296 -0.175 1.436 -1.214 -0.145 -0.910 0.949 -0.070 0.077
H20 -0.285 -2.449 -1.188 -0.294 -2.582 -1.199 2.306 -8.974 -2.544 0.600
H21 -1.802 -3.046 -2.862 -1.770 -3.114 -2.859 -0.197 -0.408 0.391 0.011
H22 -3.657 -3.349 -2.650 -3.496 -3.402 -2.549 2.857 0.488 1.559 0.296
H23 -2.336 -3.653 -1.163 -2.311 -3.635 -1.245 -0.689 1.447 -1.779 0.077
H24 -2.914 0.820 -0.940 -3.013 0.723 -1.054 0.933 -1.505 -0.772 0.071
H25 -1.269 1.951 -0.029 -1.256 2.109 0.001 -1.678 7.419 2.020 0.605
H26 -0.516 1.597 2.911 -0.452 1.618 2.969 0.424 -1.072 0.097 0.005
H27 -0.597 -0.156 2.431 -0.531 -0.083 2.395 1.265 0.865 0.680 0.061
H28 -0.009 0.395 4.003 0.115 0.291 4.020 0.928 -0.994 3.573 0.140

Sum of the work: 7.523 eV. Energy above the relaxed shape: 7.416 eV